**Bonds broken and formed (computed, isolated molecules, 298.15 K, bond dissociation enthalpies in kJ/mol, machine-learned potential, ±2 kJ/mol)**

CSC=CC=O + ammonia (N) → CSC=CN + formaldehyde (C=O)
Broken: C-C in CSC=CC=O 414, N-H in ammonia (N) 449
Formed: C-N in CSC=CN 437, C-H in formaldehyde (C=O) 368
ΔH = 863 - 805 = 58 kJ/mol

OC(O)CC(F)F + chloromethane (CCl) → CC(C(O)O)C(F)F + hydrogen chloride (Cl)
Broken: C-H in OC(O)CC(F)F 433, C-Cl in chloromethane (CCl) 350
Formed: C-C in CC(C(O)O)C(F)F 388, H-Cl in hydrogen chloride (Cl) 431
ΔH = 783 - 819 = -36 kJ/mol

CC(C(=O)O)P(C)C + ammonia (N) → alanine (CC(N)C(=O)O) + CPC
Broken: C-P in CC(C(=O)O)P(C)C 276, N-H in ammonia (N) 449
Formed: C-N in alanine (CC(N)C(=O)O) 333, P-H in CPC 335
ΔH = 725 - 668 = 57 kJ/mol